Geometry and vibrations (computed, gas phase, Å, at the energy minimum)

COC[C@@H]1C(=O)N[C@H]1c1ccccc1, C11H13NO2:

Vibrational wavenumbers, cm⁻¹: 28, 42, 71, 80, 99, 137, 200, 226, 239, 275, 333, 347, 407, 416, 482, 532, 568, 626, 628, 711, 744, 752, 770, 820, 863, 880, 914, 942, 992, 1001, 1008, 1018, 1033, 1050, 1068, 1101, 1109, 1171, 1174, 1176, 1187, 1196, 1201, 1233, 1238, 1259, 1295, 1316, 1345, 1354, 1389, 1400, 1417, 1481, 1490, 1501, 1509, 1523, 1533, 1634, 1655, 1856, 2982, 3000, 3023, 3059, 3082, 3098, 3146, 3170, 3180, 3189, 3198, 3208, 3614
Zero-point energy: 140.1 kcal/mol
Entropy at 298.15 K (vibrations below 60 cm^-1 counted as 60): 477.9 J/(mol K)
Rotational constants (GHz): 1.329, 0.397, 0.329

27
C11H13NO2
C 3.4076 2.2392 0.9140
O 2.5144 1.1685 0.7089
C 1.2774 1.3972 1.3429
C 0.4419 0.1505 1.2283
C 1.1101 -1.1353 1.7425
O 1.6248 -1.4806 2.7717
N 0.9091 -1.7596 0.5398
C 0.3900 -0.5745 -0.1531
C -0.9559 -0.7201 -0.7985
C -1.9108 -1.5997 -0.2897
C -3.1711 -1.6811 -0.8695
C -3.4931 -0.8807 -1.9615
C -2.5454 -0.0028 -2.4747
C -1.2819 0.0719 -1.8977
H 4.3347 1.9899 0.4072
H 3.6060 2.3837 1.9794
H 3.0085 3.1703 0.5001
H 0.7668 2.2522 0.8825
H 1.4309 1.6245 2.4044
H -0.5475 0.3059 1.6576
H 1.3318 -2.5964 0.1719
H 1.1115 -0.1461 -0.8483
H -1.6586 -2.2252 0.5562
H -3.9019 -2.3703 -0.4702
H -4.4732 -0.9460 -2.4120
H -2.7856 0.6171 -3.3269
H -0.5405 0.7475 -2.3054

COC[C@@H]1C(=O)N[C@H]1c1cccs1, C9H11NO2S:

Vibrational wavenumbers, cm⁻¹: 31, 46, 72, 86, 99, 136, 183, 206, 240, 292, 341, 351, 415, 487, 528, 556, 601, 642, 667, 712, 748, 765, 791, 841, 847, 877, 913, 919, 992, 1033, 1059, 1068, 1100, 1108, 1168, 1176, 1184, 1198, 1228, 1235, 1249, 1257, 1297, 1335, 1360, 1386, 1413, 1417, 1482, 1486, 1501, 1509, 1523, 1582, 1860, 2984, 3001, 3025, 3060, 3083, 3102, 3146, 3206, 3225, 3255, 3612
Zero-point energy: 119.1 kcal/mol
Entropy at 298.15 K (vibrations below 60 cm^-1 counted as 60): 473.9 J/(mol K)
Rotational constants (GHz): 1.372, 0.417, 0.346

24
C9H11NO2S
C -1.7651 0.1075 -3.3643
O -0.9416 -0.2458 -2.2761
C -0.2242 0.8636 -1.7868
C 0.7549 0.3800 -0.7511
C 1.7019 -0.7392 -1.2153
O 2.4696 -0.8885 -2.1260
N 1.3142 -1.5441 -0.1741
C 0.2482 -0.6539 0.3029
C 0.3131 -0.2832 1.7417
C -0.7342 -0.0352 2.5854
C -0.3154 0.3658 3.8845
C 1.0439 0.4097 3.9971
S 1.8203 -0.0361 2.5365
H -2.2879 -0.7900 -3.6800
H -2.4961 0.8683 -3.0743
H -1.1689 0.4902 -4.1968
H -0.9127 1.6017 -1.3573
H 0.3298 1.3473 -2.5996
H 1.2874 1.2153 -0.2986
H 1.4370 -2.5356 -0.0467
H -0.7505 -1.0129 0.0556
H -1.7658 -0.1402 2.2832
H -0.9885 0.5972 4.6950
H 1.6308 0.6581 4.8648

COC[C@@H]1NC(=O)[C@@H]1C1CC1, C8H13NO2:

Vibrational wavenumbers, cm⁻¹: 50, 81, 89, 100, 110, 154, 203, 232, 309, 349, 368, 403, 486, 536, 542, 711, 772, 784, 809, 844, 885, 929, 939, 950, 1008, 1056, 1069, 1075, 1092, 1130, 1142, 1146, 1173, 1188, 1199, 1209, 1216, 1231, 1241, 1262, 1293, 1349, 1373, 1393, 1411, 1446, 1473, 1482, 1500, 1509, 1518, 1522, 1841, 2982, 3000, 3042, 3057, 3070, 3084, 3142, 3144, 3149, 3154, 3230, 3248, 3628
Zero-point energy: 128.8 kcal/mol
Entropy at 298.15 K (vibrations below 60 cm^-1 counted as 60): 442.9 J/(mol K)
Rotational constants (GHz): 1.813, 0.723, 0.589

24
C8H13NO2
C -2.2708 0.6755 -2.7144
O -2.1603 -0.1196 -1.5561
C -0.8257 -0.1990 -1.1054
C -0.8316 -1.0131 0.1598
N -1.4351 -0.3373 1.3080
C -0.3166 -0.3595 2.0885
O -0.0833 0.0401 3.2005
C 0.4888 -1.0788 0.9862
C 1.7129 -0.3757 0.4755
C 1.8493 1.1182 0.5887
C 2.6765 0.2202 1.4642
H -3.3173 0.6855 -3.0031
H -1.6751 0.2622 -3.5335
H -1.9390 1.6997 -2.5217
H -0.4257 0.8017 -0.9154
H -0.1943 -0.6850 -1.8608
H -1.2779 -1.9884 -0.0375
H -2.3749 -0.0260 1.4875
H 0.7275 -2.0993 1.2857
H 2.1574 -0.8268 -0.4025
H 2.3400 1.6403 -0.2185
H 1.0467 1.6621 1.0656
H 3.7310 0.1340 1.2528
H 2.3974 0.1689 2.5058